Calculated geometry (isolated molecules, Å, at the energy minimum)

CN[C@H]1CC[C@H](Oc2ccns2)C[C@@H]1S[C@H](C)Oc1ncns1, C14H20N4O2S3:

Rotational constants (GHz): 0.243, 0.116, 0.095

43
CN[C@H]1CC[C@H](Oc2ccns2)C[C@@H]1S[C@H](C)Oc1ncns1 C14H20N4O2S3
C 2.772 1.042 2.471
C -0.007 -2.315 -3.319
H 0.168 -1.677 0.342
S 0.819 -1.072 -4.189
H -2.574 1.878 -1.710
H -1.670 0.047 -3.110
C -0.561 -0.891 -1.515
H -2.995 3.638 -0.416
H 1.997 -0.708 4.648
C 0.822 -0.188 2.945
C -0.003 -3.459 -4.074
H -0.826 1.835 -1.576
H -2.806 4.201 1.235
H 1.300 -0.893 2.268
N 1.160 -2.017 -5.500
C -1.831 1.169 0.184
C 0.674 -3.225 -5.291
N 5.050 1.622 1.862
C -2.903 3.311 0.617
H 0.385 -0.389 -1.752
C 0.944 -0.637 4.382
H -2.650 -0.624 -1.810
C 4.767 0.357 2.032
O 1.481 1.096 2.771
H 5.537 -0.387 1.900
H 0.232 0.810 0.561
H -1.585 -1.633 0.201
H 0.483 -1.614 4.505
H 0.453 0.075 5.043
N -1.716 2.486 0.786
S 3.656 2.482 2.136
C -0.670 -1.078 -0.016
S -0.899 0.025 2.497
H -0.452 -4.389 -3.767
C -0.707 0.268 0.700
N 3.502 -0.035 2.378
H -2.795 0.688 0.434
O -0.536 -2.204 -2.093
C -1.731 -0.075 -2.029
C -1.740 1.284 -1.339
H 0.819 -3.969 -6.062
H -1.529 2.371 1.774
H -3.831 2.794 0.895

C[C@H]([C@H]1CCCO1)[C@]1(NO)CCC[C@H](C=O)C1, C13H23NO3:

Rotational constants (GHz): 1.047, 0.248, 0.239

40
C[C@H]([C@H]1CCCO1)[C@]1(NO)CCC[C@H](C=O)C1 C13H23NO3
H 3.333 0.360 -3.351
C 1.697 2.466 -1.560
N -0.085 -1.349 -0.775
C 2.291 2.274 -2.962
O -1.763 -2.706 4.214
H 2.490 2.611 -0.826
H -0.474 2.553 0.476
C -2.792 -0.975 0.391
H -3.332 -2.387 1.947
H 1.187 2.691 1.036
H -1.871 0.517 -0.880
H -0.266 -0.252 2.464
C -0.309 -0.381 0.307
H -0.762 -2.097 -0.695
C 1.015 1.126 -1.302
C -0.153 -1.021 1.696
H 1.728 -1.527 -1.177
H 1.652 2.717 -3.723
H -2.796 -0.833 2.541
C -1.750 0.111 0.126
C 0.342 2.011 0.952
H 0.088 1.069 -1.887
H -2.741 -1.756 -0.372
H -1.002 -2.935 1.246
H 0.854 -1.431 1.778
C -2.610 -1.589 1.775
H -3.789 -0.541 0.306
O 1.161 -2.028 -0.575
H 0.060 -3.109 3.475
C -1.195 -2.115 1.951
C -0.953 -2.693 3.318
H 1.642 0.402 -3.887
O 1.960 0.206 -1.859
C 2.342 0.743 -3.120
H 1.678 0.387 0.557
H 3.276 2.726 -3.049
H -1.929 0.924 0.831
H 1.013 3.310 -1.502
H 0.028 1.757 1.962
C 0.733 0.764 0.155

COC(=O)[C@@H]1C=C[C@H](S(C)(=O)=O)C=C1, C9H12O4S:

Rotational constants (GHz): 1.297, 0.370, 0.355

26
COC(=O)[C@@H]1C=C[C@H](S(C)(=O)=O)C=C1 C9H12O4S
H 0.688 -2.396 0.309
C 2.935 -0.023 2.665
C 0.302 1.428 -1.922
O 1.704 -0.690 2.352
C 0.827 0.054 1.667
H 2.740 0.860 3.267
H 1.098 0.697 -1.821
H 3.443 0.273 1.751
O 1.020 1.200 1.350
S -1.114 0.648 -2.627
H -0.619 -1.392 2.176
H 0.044 1.861 -0.959
O -2.141 1.635 -2.797
C -0.067 -1.639 0.141
H -2.532 -0.955 -1.878
H 3.524 -0.745 3.217
C -1.687 -0.498 -1.352
H -2.989 0.931 -0.298
C -1.572 0.147 1.039
C -0.410 -0.757 1.311
C -2.156 0.258 -0.152
C -0.639 -1.519 -1.057
H -1.938 0.736 1.870
H 0.578 2.202 -2.635
H -0.351 -2.171 -1.870
O -0.690 -0.144 -3.747

COC(=O)[C@@H]1C=C[C@@H](S(C)(=O)=O)C=C1, C9H12O4S:

Rotational constants (GHz): 1.814, 0.292, 0.275

26
COC(=O)[C@@H]1C=C[C@@H](S(C)(=O)=O)C=C1 C9H12O4S
C 0.185 -3.244 -0.240
C -1.226 -0.431 -0.921
H 1.724 0.293 -0.076
H 0.776 0.387 2.341
O -1.847 -3.542 1.356
H -1.099 -1.136 2.485
H 0.712 4.649 -0.587
C -0.797 -0.729 1.530
H 0.785 -2.941 0.613
H 2.356 4.374 0.012
C 0.245 0.098 1.445
O 0.703 2.830 1.295
H -2.672 -1.026 0.543
C 0.727 0.690 0.157
O -2.278 -3.239 -1.073
H 0.060 0.868 -1.944
H 0.472 -2.713 -1.143
C 0.933 2.190 0.303
O 1.429 2.715 -0.827
H -1.841 -0.624 -1.789
C -1.601 -1.138 0.340
C 1.649 4.131 -0.776
H 0.250 -4.319 -0.392
C -0.175 0.384 -1.006
H 2.047 4.398 -1.748
S -1.518 -2.926 0.103